## Calculated vibrations (isolated molecules, harmonic)

### c1cc(CN[C@H]2CC[C@H]3CCCC[C@H]32)cnn1, C14H21N3

Harmonic vibrations (cm^-1): 20, 24, 36, 68, 105, 156, 164, 208, 216, 243, 264, 308, 372, 379, 414, 429, 441, 485, 541, 560, 593, 644, 681, 693, 760, 764, 781, 803, 806, 851, 867, 872, 894, 933, 938, 952, 964, 992, 1000, 1007, 1024, 1031, 1044, 1050, 1068, 1072, 1090, 1100, 1111, 1132, 1135, 1173, 1176, 1183, 1198, 1224, 1240, 1249, 1258, 1271, 1280, 1293, 1312, 1313, 1328, 1334, 1340, 1347, 1353, 1364, 1376, 1379, 1386, 1398, 1404, 1422, 1486, 1486, 1492, 1494, 1496, 1506, 1510, 1513, 1520, 1598, 1634, 2916, 2961, 3018, 3025, 3029, 3038, 3040, 3042, 3045, 3050, 3052, 3070, 3076, 3086, 3088, 3096, 3101, 3170, 3187, 3212, 3499
Zero-point energy: 886.6 kJ/mol
Entropy at 298.15 K (vibrations below 60 cm^-1 counted as 60): 512.3 J/(mol K)
Rotational constants (GHz): 1.106, 0.208, 0.191

### c1cc(CN[C@H]2CC[C@H]3CCCC[C@@H]32)cnn1, C14H21N3

Harmonic vibrations (cm^-1): 22, 24, 34, 68, 116, 152, 176, 186, 239, 283, 304, 324, 379, 382, 407, 444, 454, 469, 501, 520, 578, 600, 615, 677, 759, 766, 794, 809, 837, 854, 869, 872, 887, 925, 946, 951, 956, 984, 998, 1008, 1011, 1021, 1060, 1068, 1074, 1078, 1086, 1102, 1110, 1129, 1137, 1168, 1176, 1180, 1207, 1220, 1234, 1250, 1256, 1278, 1292, 1296, 1312, 1314, 1315, 1323, 1336, 1348, 1356, 1374, 1375, 1383, 1386, 1408, 1414, 1421, 1485, 1488, 1490, 1492, 1494, 1497, 1502, 1506, 1512, 1599, 1634, 2950, 2972, 2979, 3010, 3011, 3018, 3022, 3030, 3034, 3046, 3061, 3067, 3074, 3076, 3080, 3086, 3104, 3168, 3188, 3208, 3521
Zero-point energy: 885.7 kJ/mol
Entropy at 298.15 K (vibrations below 60 cm^-1 counted as 60): 509.6 J/(mol K)
Rotational constants (GHz): 0.938, 0.238, 0.213

### c1cc(CN[C@H]2CC[C@@H]3CCCC[C@H]32)cnn1, C14H21N3

Harmonic vibrations (cm^-1): 15, 21, 40, 66, 117, 126, 170, 203, 220, 262, 313, 330, 344, 378, 393, 425, 448, 480, 485, 537, 604, 618, 679, 722, 764, 788, 799, 832, 840, 852, 859, 873, 887, 914, 930, 952, 958, 975, 996, 998, 1008, 1021, 1051, 1069, 1073, 1079, 1103, 1109, 1123, 1129, 1135, 1146, 1170, 1179, 1214, 1225, 1235, 1251, 1264, 1268, 1281, 1305, 1311, 1314, 1326, 1329, 1340, 1351, 1362, 1374, 1380, 1385, 1396, 1404, 1408, 1421, 1483, 1488, 1489, 1492, 1493, 1497, 1506, 1509, 1512, 1597, 1634, 2955, 2963, 2981, 3006, 3014, 3017, 3019, 3023, 3037, 3054, 3062, 3063, 3068, 3077, 3081, 3093, 3112, 3172, 3190, 3210, 3507
Zero-point energy: 886.2 kJ/mol
Entropy at 298.15 K (vibrations below 60 cm^-1 counted as 60): 512.5 J/(mol K)
Rotational constants (GHz): 0.982, 0.208, 0.198